Tautomeric equilibria, computed (isolated molecules, 298.15 K, from a machine-learned potential, ±0.02 eV)

{"tautomer_a": "CC(=O)N=C1C=CN=C(O)C1", "tautomer_b": "CC(=O)Nc1ccnc(O)c1", "delta_h_a_to_b_ev": -1.172, "delta_g_a_to_b_ev": -1.158, "b_at_equilibrium": ">99"}
{"tautomer_a": "CC(=O)N=c1cc[nH]c(O)c1", "tautomer_b": "CC(=O)Nc1ccnc(O)c1", "delta_h_a_to_b_ev": -0.927, "delta_g_a_to_b_ev": -0.932, "b_at_equilibrium": ">99"}
{"tautomer_a": "CC(O)=Nc1cc[nH]c(=O)c1", "tautomer_b": "CC(=O)Nc1ccnc(O)c1", "delta_h_a_to_b_ev": -0.443, "delta_g_a_to_b_ev": -0.459, "b_at_equilibrium": ">99"}
{"tautomer_a": "C=C(O)NC1=CC=NC(=O)C1", "tautomer_b": "CC(=O)Nc1ccnc(O)c1", "delta_h_a_to_b_ev": -1.889, "delta_g_a_to_b_ev": -1.887, "b_at_equilibrium": ">99"}
{"tautomer_a": "C=C(O)Oc1ccnc(O)c1", "tautomer_b": "CC(=O)Oc1ccnc(O)c1", "delta_h_a_to_b_ev": -1.070, "delta_g_a_to_b_ev": -1.091, "b_at_equilibrium": ">99"}
{"tautomer_a": "CC(=O)Oc1cc[nH]c(=O)c1", "tautomer_b": "CC(=O)Oc1ccnc(O)c1", "delta_h_a_to_b_ev": -0.049, "delta_g_a_to_b_ev": -0.042, "b_at_equilibrium": 84}
{"tautomer_a": "C=C(O)Oc1cc[nH]c(=O)c1", "tautomer_b": "CC(=O)Oc1ccnc(O)c1", "delta_h_a_to_b_ev": -1.076, "delta_g_a_to_b_ev": -1.095, "b_at_equilibrium": ">99"}
{"tautomer_a": "CC(C)(C)c1cc[nH]c(=O)c1", "tautomer_b": "CC(C)(C)c1ccnc(O)c1", "delta_h_a_to_b_ev": -0.018, "delta_g_a_to_b_ev": -0.011, "b_at_equilibrium": 61}
{"tautomer_a": "CCc1cc[nH]c(=O)c1", "tautomer_b": "CCc1ccnc(O)c1", "delta_h_a_to_b_ev": -0.020, "delta_g_a_to_b_ev": -0.015, "b_at_equilibrium": 64}
{"tautomer_a": "CN(C)c1cc[nH]c(=O)c1", "tautomer_b": "CN(C)c1ccnc(O)c1", "delta_h_a_to_b_ev": -0.020, "delta_g_a_to_b_ev": -0.009, "b_at_equilibrium": 59}
{"tautomer_a": "COC(=O)c1cc[nH]c(=O)c1", "tautomer_b": "COC(=O)c1ccnc(O)c1", "delta_h_a_to_b_ev": -0.037, "delta_g_a_to_b_ev": -0.031, "b_at_equilibrium": 77}
{"tautomer_a": "COc1cc[nH]c(=O)c1", "tautomer_b": "COc1ccnc(O)c1", "delta_h_a_to_b_ev": 0.028, "delta_g_a_to_b_ev": 0.032, "b_at_equilibrium": 22}
{"tautomer_a": "CP(C)c1cc[nH]c(=O)c1", "tautomer_b": "CP(C)c1ccnc(O)c1", "delta_h_a_to_b_ev": -0.008, "delta_g_a_to_b_ev": -0.002, "b_at_equilibrium": 52}